# Electron affinities of radicals, computed (gas phase, 298.15 K, ±2 kJ/mol)

{"radical": "N#Cc1ccc2ccc([S])cc2n1", "anion": "N#Cc1ccc2ccc([S-])cc2n1", "electron_affinity_kj_per_mol": 295}
{"radical": "N#Cc1ccc2ccc([S])nc2c1", "anion": "N#Cc1ccc2ccc([S-])nc2c1", "electron_affinity_kj_per_mol": 314}